Bond dissociation enthalpies (computed, isolated molecules, 298.15 K, some bonds left out, machine-learned potential, ±0.5 kcal/mol):

CC(CCl)CC(C)(C)C:

bond	radicals formed	bond dissociation enthalpy (kcal/mol)
C-C	[CH2]C(C)CCl + tert-butyl radical, C[C](C)C	84.4
C-C	C[CH]CCl + [CH2]C(C)(C)C	84.8
C-C	C[C](C)CC(C)CCl + methyl radical, [CH3]	85.0
C-Cl	[CH2]C(C)CC(C)(C)C + chlorine atom, [Cl]	85.3
C-C	methyl radical, [CH3] + CC(C)(C)C[CH]CCl	85.3
C-C	C[CH]CC(C)(C)C + [CH2]Cl	85.4
C-H	C[C](CCl)CC(C)(C)C + hydrogen atom, [H]	92.9
C-H	CC([CH]Cl)CC(C)(C)C + hydrogen atom, [H]	97.1
C-H	CC([CH]C(C)(C)C)CCl + hydrogen atom, [H]	97.5
C-H	[CH2]C(C)(C)CC(C)CCl + hydrogen atom, [H]	100.9
C-H	[CH2]C(CCl)CC(C)(C)C + hydrogen atom, [H]	101.0

C=CCC(CC)OC(C)=O:

bond	radicals formed	bond dissociation enthalpy (kcal/mol)
C-C	allyl radical, [CH2]C=C + CC[CH]OC(C)=O	75.2
C-H	C=C[CH]C(CC)OC(C)=O + hydrogen atom, [H]	87.3
C-C	C=CC[CH]OC(C)=O + ethyl radical, [CH2]C	89.6
C-O	C=CC[CH]CC + CC([O])=O	91.1
C-C	[CH2]C(CC=C)OC(C)=O + methyl radical, [CH3]	91.4
C-C	C=CCC(CC)O[C]=O + methyl radical, [CH3]	93.9
C-H	[CH2]C(=O)OC(CC)CC=C + hydrogen atom, [H]	98.6
C-H	C=CCC([CH]C)OC(C)=O + hydrogen atom, [H]	99.7
C-H	C=CC[C](CC)OC(C)=O + hydrogen atom, [H]	99.8
C-O	C=CCC([O])CC + acetyl radical, C[C]=O	101.0
C-C	vinyl radical, [CH]=C + [CH2]C(CC)OC(C)=O	101.6
C-H	[CH2]CC(CC=C)OC(C)=O + hydrogen atom, [H]	101.8
C-H	C=[C]CC(CC)OC(C)=O + hydrogen atom, [H]	108.3
C-H	[CH]=CCC(CC)OC(C)=O + hydrogen atom, [H]	111.3

N#CC1CCN(c2ccccc2)CC1:

bond	radicals formed	bond dissociation enthalpy (kcal/mol)
C-H	N#CC1C[CH]N(c2ccccc2)CC1 + hydrogen atom, [H]	90.4
C-H	N#C[C]1CCN(c2ccccc2)CC1 + hydrogen atom, [H]	90.8
C-N	N#CC1CC[N]CC1 + phenyl radical, [c]1ccccc1	95.8
C-H	N#CC1[CH]CN(c2ccccc2)CC1 + hydrogen atom, [H]	102.0
C-H	N#CC1CCN(c2[c]cccc2)CC1 + hydrogen atom, [H]	111.6
C-H	N#CC1CCN(c2c[c]ccc2)CC1 + hydrogen atom, [H]	112.3
C-H	N#CC1CCN(c2cc[c]cc2)CC1 + hydrogen atom, [H]	113.5
C-C	[C]#N + [CH]1CCN(c2ccccc2)CC1	120.2

CN(C[N+](=O)[O-])C(=O)CCl:

bond	radicals formed	bond dissociation enthalpy (kcal/mol)
C-N	[CH2]N(C)C(=O)CCl + O=[N+][O-]	54.5
C-Cl	[CH2]C(=O)N(C)C[N+](=O)[O-] + chlorine atom, [Cl]	77.4
C-C	CN([C]=O)C[N+](=O)[O-] + [CH2]Cl	82.7
C-N	C[N]C(=O)CCl + [CH2][N+](=O)[O-]	90.8
C-N	methyl radical, [CH3] + O=C(CCl)[N]C[N+](=O)[O-]	93.0
C-H	CN(C[N+](=O)[O-])C(=O)[CH]Cl + hydrogen atom, [H]	93.2
C-N	C[N]C[N+](=O)[O-] + O=[C]CCl	93.5
C-H	CN([CH][N+](=O)[O-])C(=O)CCl + hydrogen atom, [H]	93.9
C-H	[CH2]N(C[N+](=O)[O-])C(=O)CCl + hydrogen atom, [H]	95.7

CC(=O)NC=CC=O:

bond	radicals formed	bond dissociation enthalpy (kcal/mol)
C-N	acetyl radical, C[C]=O + [NH]C=CC=O	87.9
C-C	methyl radical, [CH3] + O=[C]NC=CC=O	91.2
C-H	CC(=O)NC=C[C]=O + hydrogen atom, [H]	92.1
C-H	[CH2]C(=O)NC=CC=O + hydrogen atom, [H]	97.6
N-H	CC(=O)[N]C=CC=O + hydrogen atom, [H]	101.4
C-C	[CH]=CNC(C)=O + formyl radical, [CH]=O	104.6
C-H	CC(=O)N[C]=CC=O + hydrogen atom, [H]	112.4
C-H	CC(=O)NC=[C]C=O + hydrogen atom, [H]	115.5
C-N	CC([NH])=O + [CH]=CC=O	117.4

COC1CCCC(Cl)O1:

bond	radicals formed	bond dissociation enthalpy (kcal/mol)
C-O	methyl radical, [CH3] + [O]C1CCCC(Cl)O1	83.8
C-Cl	COC1CCC[CH]O1 + chlorine atom, [Cl]	84.5
C-O	methoxy radical, C[O] + ClC1CCC[CH]O1	91.1
C-H	CO[C]1CCCC(Cl)O1 + hydrogen atom, [H]	95.8
C-H	COC1CCC[C](Cl)O1 + hydrogen atom, [H]	96.0
C-H	[CH2]OC1CCCC(Cl)O1 + hydrogen atom, [H]	98.1
C-H	COC1C[CH]CC(Cl)O1 + hydrogen atom, [H]	99.7
C-H	COC1[CH]CCC(Cl)O1 + hydrogen atom, [H]	101.5